**Computed vibrations of C[C@H](/C=C\c1nnon1)CS(C)(=O)=O, C7H11N3O3S (gas phase, harmonic)**

Frequencies (harmonic, cm-1): 25, 64, 72, 97, 123, 144, 168, 214, 240, 246, 269, 290, 325, 337, 366, 404, 471, 518, 541, 610, 660, 708, 718, 730, 739, 793, 814, 864, 904, 951, 969, 977, 982, 1004, 1050, 1072, 1080, 1100, 1154, 1161, 1200, 1274, 1282, 1339, 1347, 1355, 1372, 1381, 1409, 1417, 1448, 1462, 1472, 1480, 1503, 1508, 1557, 1722, 3034, 3050, 3060, 3102, 3109, 3122, 3126, 3140, 3165, 3178, 3201
Zero-point energy: 501 kJ/mol
Entropy at 298.15 K (vibrations below 60 cm^-1 counted as 60): 492.4 J/(mol K)
Rotational constants (GHz): 0.918, 0.456, 0.371